Calculated effects of one substituent (gas phase, 298.15 K, from a machine-learned potential, ±2 kJ/mol)

**Bond dissociation enthalpy**

substituent: molecule, product, bond dissociation enthalpy (kJ/mol)
carboxy: O=C(O)C(=O)Cc1ccc([N+](=O)[O-])cc1, O=C(O)C(=O)[CH]c1ccc([N+](=O)[O-])cc1 + [H], 344
cyano: N#CC(=O)Cc1ccc([N+](=O)[O-])cc1, N#CC(=O)[CH]c1ccc([N+](=O)[O-])cc1 + [H], 346
H: O=CCc1ccc([N+](=O)[O-])cc1, O=C[CH]c1ccc([N+](=O)[O-])cc1 + [H], 347
ethyl: CCC(=O)Cc1ccc([N+](=O)[O-])cc1, CCC(=O)[CH]c1ccc([N+](=O)[O-])cc1 + [H], 352
fluoro: O=C(F)Cc1ccc([N+](=O)[O-])cc1, O=C(F)[CH]c1ccc([N+](=O)[O-])cc1 + [H], 353
methoxy: COC(=O)Cc1ccc([N+](=O)[O-])cc1, COC(=O)[CH]c1ccc([N+](=O)[O-])cc1 + [H], 353
dimethylamino: CN(C)C(=O)Cc1ccc([N+](=O)[O-])cc1, CN(C)C(=O)[CH]c1ccc([N+](=O)[O-])cc1 + [H], 361

**Deprotonation enthalpy**

substituent: molecule, product, deprotonation enthalpy (kJ/mol)
4-nitrophenyl: CC(=O)C(O)c1ccc([N+](=O)[O-])cc1, CC(=O)[C-](O)c1ccc([N+](=O)[O-])cc1, 1384
carboxy: CC(=O)C(O)C(=O)O, CC(=O)[C-](O)C(=O)O, 1384
nitro: CC(=O)C(O)[N+](=O)[O-], CC(=O)[C-](O)[N+](=O)[O-], 1387
cyano: CC(=O)C(O)C#N, CC(=O)[C-](O)C#N, 1397
4-cyanophenyl: CC(=O)C(O)c1ccc(C#N)cc1, CC(=O)[C-](O)c1ccc(C#N)cc1, 1402
formyl: CC(=O)C(O)C=O, CC(=O)[C-](O)C=O, 1405
4-(trifluoromethyl)phenyl: CC(=O)C(O)c1ccc(C(F)(F)F)cc1, CC(=O)[C-](O)c1ccc(C(F)(F)F)cc1, 1421
4-pyridyl: CC(=O)C(O)c1ccncc1, CC(=O)[C-](O)c1ccncc1, 1424
methoxycarbonyl: COC(=O)C(O)C(C)=O, COC(=O)[C-](O)C(C)=O, 1426
methylsulfonyl: CC(=O)C(O)S(C)(=O)=O, CC(=O)[C-](O)S(C)(=O)=O, 1431
4-chlorophenyl: CC(=O)C(O)c1ccc(Cl)cc1, CC(=O)[C-](O)c1ccc(Cl)cc1, 1443
ethynyl: C#CC(O)C(C)=O, C#C[C-](O)C(C)=O, 1444
dihydroxyboryl: CC(=O)C(O)B(O)O, CC(=O)[C-](O)B(O)O, 1455
trifluoromethyl: CC(=O)C(O)C(F)(F)F, CC(=O)[C-](O)C(F)(F)F, 1456
2-furyl: CC(=O)C(O)c1ccco1, CC(=O)[C-](O)c1ccco1, 1459
propynyl: CC#CC(O)C(C)=O, CC#C[C-](O)C(C)=O, 1460
silyl: CC(=O)C(O)[SiH3], CC(=O)[C-](O)[SiH3], 1462
4-methylphenyl: CC(=O)C(O)c1ccc(C)cc1, CC(=O)[C-](O)c1ccc(C)cc1, 1468
dimethylphosphino: CC(=O)C(O)P(C)C, CC(=O)[C-](O)P(C)C, 1471
4-methoxyphenyl: COc1ccc(C(O)C(C)=O)cc1, COc1ccc([C-](O)C(C)=O)cc1, 1473
difluoromethyl: CC(=O)C(O)C(F)F, CC(=O)[C-](O)C(F)F, 1474
cyanomethyl: CC(=O)C(O)CC#N, CC(=O)[C-](O)CC#N, 1474
fluoromethyl: CC(=O)C(O)CF, CC(=O)[C-](O)CF, 1478
isopropenyl: C=C(C)C(O)C(C)=O, C=C(C)[C-](O)C(C)=O, 1480
4-aminophenyl: CC(=O)C(O)c1ccc(N)cc1, CC(=O)[C-](O)c1ccc(N)cc1, 1481
methylthio: CSC(O)C(C)=O, CS[C-](O)C(C)=O, 1483
acetamido: CC(=O)NC(O)C(C)=O, CC(=O)N[C-](O)C(C)=O, 1485
2-oxopropyl: CC(=O)CC(O)C(C)=O, CC(=O)C[C-](O)C(C)=O, 1489
2-hydroxyethyl: CC(=O)C(O)CCO, CC(=O)[C-](O)CCO, 1491
trifluoromethoxy: CC(=O)C(O)OC(F)(F)F, CC(=O)[C-](O)OC(F)(F)F, 1493
benzyl: CC(=O)C(O)Cc1ccccc1, CC(=O)[C-](O)Cc1ccccc1, 1503
chloro: CC(=O)C(O)Cl, CC(=O)[C-](O)Cl, 1503
phenoxy: CC(=O)C(O)Oc1ccccc1, CC(=O)[C-](O)Oc1ccccc1, 1508
propargyl: C#CCC(O)C(C)=O, C#CC[C-](O)C(C)=O, 1509
aminomethyl: CC(=O)C(O)CN, CC(=O)[C-](O)CN, 1511
allyl: C=CCC(O)C(C)=O, C=CC[C-](O)C(C)=O, 1515
cyclopropyl: CC(=O)C(O)C1CC1, CC(=O)[C-](O)C1CC1, 1516
methyl: CC(=O)C(C)O, CC(=O)[C-](C)O, 1523
fluoro: CC(=O)C(O)F, CC(=O)[C-](O)F, 1537
hydroxy: CC(=O)C(O)O, CC(=O)[C-](O)O, 1540

**Proton affinity**

substituent: molecule, product, proton affinity (kJ/mol)
nitro: O=CCS(=O)(=O)NC[N+](=O)[O-], O=CCS(=O)(=[OH+])NC[N+](=O)[O-], 780
chloro: O=CCS(=O)(=O)NCCl, O=CCS(=O)(=[OH+])NCCl, 783
cyano: N#CCNS(=O)(=O)CC=O, N#CCNS(=O)(=[OH+])CC=O, 784
fluoro: O=CCS(=O)(=O)NCF, O=CCS(=O)(=[OH+])NCF, 788
bromo: O=CCS(=O)(=O)NCBr, O=CCS(=O)(=[OH+])NCBr, 789
trifluoromethyl: O=CCS(=O)(=O)NCC(F)(F)F, O=CCS(=O)(=[OH+])NCC(F)(F)F, 799
mercapto: O=CCS(=O)(=O)NCS, O=CCS(=O)(=[OH+])NCS, 806
hydroxy: O=CCS(=O)(=O)NCO, O=CCS(=O)(=[OH+])NCO, 807
H: CNS(=O)(=O)CC=O, CNS(=O)(=[OH+])CC=O, 809
ethynyl: C#CCNS(=O)(=O)CC=O, C#CCNS(=O)(=[OH+])CC=O, 815
acetoxy: CC(=O)OCNS(=O)(=O)CC=O, CC(=O)OCNS(=O)(=[OH+])CC=O, 817
methyl: CCNS(=O)(=O)CC=O, CCNS(=O)(=[OH+])CC=O, 819
vinyl: C=CCNS(=O)(=O)CC=O, C=CCNS(=O)(=[OH+])CC=O, 819
ethyl: CCCNS(=O)(=O)CC=O, CCCNS(=O)(=[OH+])CC=O, 821
cyclopropyl: O=CCS(=O)(=O)NCC1CC1, O=CCS(=O)(=[OH+])NCC1CC1, 821
methylthio: CSCNS(=O)(=O)CC=O, CSCNS(=O)(=[OH+])CC=O, 821
methoxy: COCNS(=O)(=O)CC=O, COCNS(=O)(=[OH+])CC=O, 823
isopropyl: CC(C)CNS(=O)(=O)CC=O, CC(C)CNS(=O)(=[OH+])CC=O, 823
tert-butyl: CC(C)(C)CNS(=O)(=O)CC=O, CC(C)(C)CNS(=O)(=[OH+])CC=O, 826
phenyl: O=CCS(=O)(=O)NCc1ccccc1, O=CCS(=O)(=[OH+])NCc1ccccc1, 828
methylsulfonyl: CS(=O)(=O)CNS(=O)(=O)CC=O, CS(=O)(=O)CNS(=O)(=[OH+])CC=O, 828
formyl: O=CCNS(=O)(=O)CC=O, O=CCNS(=O)(=[OH+])CC=O, 830
carboxy: O=CCS(=O)(=O)NCC(=O)O, O=CCS(=O)(=[OH+])NCC(=O)O, 835
acetyl: CC(=O)CNS(=O)(=O)CC=O, CC(=O)CNS(=O)(=[OH+])CC=O, 846
benzyl: O=CCS(=O)(=O)NCCc1ccccc1, O=CCS(=O)(=[OH+])NCCc1ccccc1, 848
hydroxymethyl: O=CCS(=O)(=O)NCCO, O=CCS(=O)(=[OH+])NCCO, 849
methoxycarbonyl: COC(=O)CNS(=O)(=O)CC=O, COC(=O)CNS(=O)(=[OH+])CC=O, 850